Conformers (computed, gas phase, atoms numbered as in the SMILES, hydrogens last, ±0.4 kJ/mol):

**Nc1ccc(C[C@H](F)C(=O)O)cc1**

| conformer | shape | energy above the lowest (kJ/mol) |
| --- | --- | --- |
| 1 | H14-N1-C2-C3 -156°; C4-C5-C6-C7 -87°; C5-C6-C7-F8 62°; C6-C7-C9-O10 -64°; C7-C9-O11-H21 -1° | 0.00 |
| 2 | H14-N1-C2-C3 27°; C4-C5-C6-C7 -76°; C5-C6-C7-F8 68°; C6-C7-C9-O10 117°; C7-C9-O11-H21 180° | 4.32 |
| 3 | H14-N1-C2-C3 157°; C4-C5-C6-C7 82°; C5-C6-C7-F8 -67°; C6-C7-C9-O10 -63°; C7-C9-O11-H21 2° | 4.35 |
| 4 | H14-N1-C2-C3 -27°; C4-C5-C6-C7 -94°; C5-C6-C7-F8 -64°; C6-C7-C9-O10 -71°; C7-C9-O11-H21 -179° | 5.38 |
| 5 | H14-N1-C2-C3 -157°; C4-C5-C6-C7 -96°; C5-C6-C7-F8 -65°; C6-C7-C9-O10 104°; C7-C9-O11-H21 178° | 5.53 |

**Nc1ccc(C[C@H]([SiH3])C(=O)O)cc1**

| conformer | shape | energy above the lowest (kJ/mol) |
| --- | --- | --- |
| 1 | H14-N1-C2-C3 -26°; C4-C5-C6-C7 -96°; C5-C6-C7-Si8 -171°; C6-C7-C9-O10 33°; C7-C9-O11-H24 -178° | 0.00 |
| 2 | H14-N1-C2-C3 27°; C4-C5-C6-C7 77°; C5-C6-C7-Si8 42°; C6-C7-C9-O10 2°; C7-C9-O11-H24 179° | 3.72 |
| 3 | H14-N1-C2-C3 157°; C4-C5-C6-C7 -100°; C5-C6-C7-Si8 43°; C6-C7-C9-O10 2°; C7-C9-O11-H24 179° | 3.74 |
| 4 | H14-N1-C2-C3 27°; C4-C5-C6-C7 -71°; C5-C6-C7-Si8 -58°; C6-C7-C9-O10 -134°; C7-C9-O11-H24 179° | 5.41 |
| 5 | H14-N1-C2-C3 -156°; C4-C5-C6-C7 -103°; C5-C6-C7-Si8 -175°; C6-C7-C9-O10 -140°; C7-C9-O11-H24 178° | 5.44 |

**O=C(O)[C@H](Br)CC1CCC1**

| conformer | shape | energy above the lowest (kJ/mol) |
| --- | --- | --- |
| 1 | O1-C2-O3-H11 -3°; O1-C2-C4-Br5 95°; C2-C4-C6-C7 -68°; C4-C6-C7-C8 -171° | 0.00 |
| 2 | O1-C2-O3-H11 -2°; O1-C2-C4-Br5 101°; C2-C4-C6-C7 -175°; C4-C6-C7-C8 64° | 0.87 |